Computed bond dissociation enthalpy by substituent (isolated molecules, 298.15 K, ±0.5 kcal/mol)

substituent: molecule, product, bond dissociation enthalpy (kcal/mol)
isopropyl: CC(=O)Oc1ccc(C(C)C)cc1, CC(=O)Oc1[c]cc(C(C)C)cc1 + [H], 113.6
vinyl: C=Cc1ccc(OC(C)=O)cc1, C=Cc1c[c]c(OC(C)=O)cc1 + [H], 113.6
benzyl: CC(=O)Oc1ccc(Cc2ccccc2)cc1, CC(=O)Oc1[c]cc(Cc2ccccc2)cc1 + [H], 113.6
cyano: CC(=O)Oc1ccc(C#N)cc1, CC(=O)Oc1[c]cc(C#N)cc1 + [H], 113.7
ethyl: CCc1ccc(OC(C)=O)cc1, CCc1c[c]c(OC(C)=O)cc1 + [H], 113.7
aminomethyl: CC(=O)Oc1ccc(CN)cc1, CC(=O)Oc1[c]cc(CN)cc1 + [H], 113.7
cyclopropyl: CC(=O)Oc1ccc(C2CC2)cc1, CC(=O)Oc1[c]cc(C2CC2)cc1 + [H], 113.7
carbamoyl: CC(=O)Oc1ccc(C(N)=O)cc1, CC(=O)Oc1[c]cc(C(N)=O)cc1 + [H], 113.7
carboxy: CC(=O)Oc1ccc(C(=O)O)cc1, CC(=O)Oc1[c]cc(C(=O)O)cc1 + [H], 113.7
hydroxy: CC(=O)Oc1ccc(O)cc1, CC(=O)Oc1[c]cc(O)cc1 + [H], 113.8
amino: CC(=O)Oc1ccc(N)cc1, CC(=O)Oc1[c]cc(N)cc1 + [H], 113.8
acetamido: CC(=O)Nc1ccc(OC(C)=O)cc1, CC(=O)Nc1c[c]c(OC(C)=O)cc1 + [H], 113.8

substituent: molecule | product | bond dissociation enthalpy (kcal/mol)
carbamoyl: NC(=O)c1cccnc1O | NC(=O)c1cc[c]nc1O + [H] | 107.3
methylsulfonyl: CS(=O)(=O)c1cccnc1O | CS(=O)(=O)c1cc[c]nc1O + [H] | 107.5
isopropyl: CC(C)c1cccnc1O | CC(C)c1cc[c]nc1O + [H] | 108.4
H: 2-hydroxypyridine, Oc1ccccn1 | Oc1ccc[c]n1 + [H] | 108.5
4-methoxyphenyl: COc1ccc(-c2cccnc2O)cc1 | COc1ccc(-c2cc[c]nc2O)cc1 + [H] | 108.8
ethyl: CCc1cccnc1O | CCc1cc[c]nc1O + [H] | 108.8
cyclopropyl: Oc1ncccc1C1CC1 | Oc1n[c]ccc1C1CC1 + [H] | 108.9
benzyl: Oc1ncccc1Cc1ccccc1 | Oc1n[c]ccc1Cc1ccccc1 + [H] | 108.9
carboxymethyl: O=C(O)Cc1cccnc1O | O=C(O)Cc1cc[c]nc1O + [H] | 109.0
cyano: N#Cc1cccnc1O | N#Cc1cc[c]nc1O + [H] | 109.1
acetoxy: CC(=O)Oc1cccnc1O | CC(=O)Oc1cc[c]nc1O + [H] | 109.4
amino: Nc1cccnc1O | Nc1cc[c]nc1O + [H] | 109.9

substituent: molecule, product, bond dissociation enthalpy (kcal/mol)
4-(trifluoromethyl)phenyl: O=C(O)CCC(F)c1ccc(C(F)(F)F)cc1, [CH2]CC(=O)O + F[CH]c1ccc(C(F)(F)F)cc1, 80.9
mercapto: O=C(O)CCC(F)S, [CH2]CC(=O)O + F[CH]S, 89.4
dimethylamino: CN(C)C(F)CCC(=O)O, CN(C)[CH]F + [CH2]CC(=O)O, 90.2
H: O=C(O)CCCF, [CH2]CC(=O)O + [CH2]F, 92.7
methoxymethyl: COCC(F)CCC(=O)O, COC[CH]F + [CH2]CC(=O)O, 92.9
hydroxy: O=C(O)CCC(O)F, [CH2]CC(=O)O + O[CH]F, 94.0
acetoxy: CC(=O)OC(F)CCC(=O)O, CC(=O)O[CH]F + [CH2]CC(=O)O, 95.7